Acidities (calculated, isolated molecules, 298.15 K, ±0.5 kcal/mol)

CC(C)c1cc(C(N)=O)n[nH]1:

{"ion_formed": "CC(C)c1cc(C(N)=O)n[n-]1", "atom": "N", "deprotonation_enthalpy_kcal_per_mol": 341.2}
{"ion_formed": "CC(C)c1cc(C([NH-])=O)n[nH]1", "atom": "N", "deprotonation_enthalpy_kcal_per_mol": 365.1}

CC(C)c1cc(C2CC2)[nH]n1:

{"ion_formed": "CC(C)c1cc(C2CC2)[n-]n1", "atom": "N", "deprotonation_enthalpy_kcal_per_mol": 352.6}

CC(C)c1cc(C2CC2)n[nH]1:

{"ion_formed": "CC(C)c1cc(C2CC2)n[n-]1", "atom": "N", "deprotonation_enthalpy_kcal_per_mol": 353.0}